Computed conformers (isolated molecules, atoms numbered as in the SMILES, hydrogens last, ±0.004 eV)

CC(C)(C)/C=C\P:

conformer: shape, relative energy (eV)
- 1: C1-C2-C5-C6 77°; C5-C6-P7-H19 -50°, 0.000
- 2: C1-C2-C5-C6 -6°; C5-C6-P7-H19 -69°, 0.005

COC/C=C\P:

- 1: C1-O2-C3-C4 70°; O2-C3-C4-C5 -131°; C4-C5-P6-H14 -70°, 0.000
- 2: C1-O2-C3-C4 -178°; O2-C3-C4-C5 -147°; C4-C5-P6-H14 -170°, 0.004
- 3: C1-O2-C3-C4 71°; O2-C3-C4-C5 -122°; C4-C5-P6-H14 138°, 0.005
- 4: C1-O2-C3-C4 -178°; O2-C3-C4-C5 -142°; C4-C5-P6-H14 133°, 0.015
- 5: C1-O2-C3-C4 -73°; O2-C3-C4-C5 127°; C4-C5-P6-H14 49°, 0.076

CP(C)/C=C\P:

- 1: C1-P2-C4-C5 176°; C4-C5-P6-H15 32°, 0.000
- 2: C1-P2-C4-C5 -131°; C4-C5-P6-H15 45°, 0.002
- 3: C1-P2-C4-C5 65°; C4-C5-P6-H15 94°, 0.198

C[S@@](=O)/C=C/P:

- 1: C1-S2-C4-C5 -116°; C4-C5-P6-H12 119°, 0.000
- 2: C1-S2-C4-C5 118°; C4-C5-P6-H12 -24°, 0.080
- 3: C1-S2-C4-C5 121°; C4-C5-P6-H12 23°, 0.089